Relaxed molecules, calculated positions (Å). Atoms in the order of the SMILES, hydrogens last

16
C4H6N2O4
N -0.777 -1.236 2.949
C -1.041 -1.107 1.832
C -1.313 -0.947 0.405
C -0.432 0.128 -0.241
O -0.829 1.342 0.298
O -0.604 0.096 -1.636
C 1.044 -0.186 0.001
N 1.909 0.782 -0.732
O 2.782 0.340 -1.446
O 1.687 1.977 -0.545
H -1.155 -1.895 -0.104
H -2.350 -0.647 0.266
H -0.129 1.984 0.107
H -1.379 0.627 -1.836
H 1.285 -0.089 1.055
H 1.303 -1.170 -0.375

Bonds of each atom but hydrogen, with their lengths:
N1: C2 1.155
C2: N1 1.155, C3 1.461
C3: C2 1.461, C4 1.533, H11 1.088, H12 1.088
C4: C3 1.533, O5 1.386, O6 1.406, C7 1.528
O5: C4 1.386, H13 0.969
O6: C4 1.406, H14 0.961
C7: C4 1.528, N8 1.491, H15 1.086, H16 1.085
N8: C7 1.491, O9 1.211, O10 1.230
O9: N8 1.211
O10: N8 1.230

Double bond: N8=O9
Triple bond: N1#C2

SMILES: N#CCC(O)(O)C[N+](=O)[O-]

22
C6H10NO4P
C -3.035 -0.733 -0.197
P -2.561 1.025 -0.423
C -1.366 0.849 -1.802
C -1.401 1.211 0.998
O -0.365 0.204 1.059
C 0.843 0.570 0.617
O 1.138 1.663 0.205
C 1.783 -0.576 0.708
C 3.047 -0.397 0.346
N 4.002 -1.495 0.420
O 3.614 -2.588 0.800
O 5.147 -1.222 0.084
H -3.614 -1.052 -1.061
H -3.668 -0.831 0.685
H -2.167 -1.383 -0.091
H -0.813 1.777 -1.933
H -1.924 0.649 -2.715
H -0.662 0.032 -1.640
H -0.940 2.196 0.966
H -1.965 1.104 1.922
H 1.432 -1.531 1.067
H 3.473 0.523 -0.016

Bonds of each atom but hydrogen, with their lengths:
C1: P2 1.835, H13 1.088, H14 1.090, H15 1.090
P2: C1 1.835, C3 1.833, C4 1.844
C3: P2 1.833, H16 1.088, H17 1.089, H18 1.091
C4: P2 1.844, O5 1.446, H19 1.088, H20 1.088
O5: C4 1.446, C6 1.337
C6: O5 1.337, O7 1.205, C8 1.485
O7: C6 1.205
C8: C6 1.485, C9 1.327, H21 1.079
C9: C8 1.327, N10 1.457, H22 1.077
N10: C9 1.457, O11 1.220, O12 1.224
O11: N10 1.220
O12: N10 1.224

Double bonds: C6=O7, C8=C9, N10=O11

SMILES: CP(C)COC(=O)/C=C/[N+](=O)[O-]

13
C3H5NO4
C 0.908 -2.082 1.228
O 0.220 -0.878 0.924
C 0.192 -0.581 -0.392
C -0.271 0.578 -0.857
O -0.731 1.516 0.056
N -1.153 2.737 -0.521
O -1.090 2.854 -1.717
O -1.531 3.511 0.308
H 0.824 -2.221 2.299
H 0.451 -2.929 0.713
H 1.960 -2.007 0.949
H 0.546 -1.326 -1.092
H -0.324 0.828 -1.899

Bonds of each atom but hydrogen, with their lengths:
C1: O2 1.420, H9 1.083, H10 1.092, H11 1.091
O2: C1 1.420, C3 1.349
C3: O2 1.349, C4 1.332, H12 1.082
C4: C3 1.332, O5 1.387, H13 1.073
O5: C4 1.387, N6 1.415
N6: O5 1.415, O7 1.203, O8 1.195
O7: N6 1.203
O8: N6 1.195

Double bonds: C3=C4, N6=O7

SMILES: CO/C=C\O[N+](=O)[O-]

21
C6H13NO
C 0.009 -2.102 0.614
N 0.401 -0.793 0.112
C 1.507 -0.916 -0.829
C -0.714 -0.132 -0.519
C -1.742 0.527 0.353
C -0.796 1.367 -0.459
C 0.277 2.181 0.234
O 0.703 1.638 1.463
H -0.338 -2.763 -0.193
H 0.858 -2.572 1.105
H -0.796 -1.985 1.337
H 2.361 -1.371 -0.330
H 1.239 -1.534 -1.697
H 1.795 0.072 -1.184
H -1.078 -0.612 -1.428
H -1.552 0.507 1.416
H -2.777 0.467 0.055
H -1.200 1.847 -1.341
H -0.116 3.176 0.447
H 1.125 2.309 -0.450
H 0.832 0.690 1.295

Bonds of each atom but hydrogen, with their lengths:
C1: N2 1.456, H9 1.099, H10 1.088, H11 1.088
N2: C1 1.456, C3 1.457, C4 1.442
C3: N2 1.457, H12 1.089, H13 1.099, H14 1.089
C4: N2 1.442, C5 1.500, C6 1.502, H15 1.090
C5: C4 1.500, C6 1.503, H16 1.080, H17 1.079
C6: C4 1.502, C5 1.503, C7 1.515, H18 1.082
C7: C6 1.515, O8 1.410, H19 1.091, H20 1.097
O8: C7 1.410, H21 0.971

SMILES: CN(C)[C@H]1C[C@H]1CO

17
C6H9NO
N 0.044 -3.588 -0.084
C -0.084 -2.456 -0.284
C -0.232 -1.021 -0.508
C -1.119 -0.328 0.566
C -0.333 0.925 0.995
C 0.694 1.142 -0.111
O 0.092 1.685 -1.282
C 1.112 -0.272 -0.467
H -0.680 -0.881 -1.489
H -2.082 -0.070 0.134
H -1.304 -0.990 1.409
H 0.193 0.746 1.933
H -0.971 1.797 1.137
H 1.536 1.759 0.206
H -0.263 2.550 -1.068
H 1.650 -0.324 -1.410
H 1.744 -0.674 0.324

Bonds of each atom but hydrogen, with their lengths:
N1: C2 1.157
C2: N1 1.157, C3 1.460
C3: C2 1.460, C4 1.556, C8 1.539, H9 1.088
C4: C3 1.556, C5 1.540, H10 1.087, H11 1.088
C5: C4 1.540, C6 1.525, H12 1.090, H13 1.090
C6: C5 1.525, O7 1.424, C8 1.517, H14 1.091
O7: C6 1.424, H15 0.959
C8: C3 1.539, C6 1.517, H16 1.087, H17 1.089

Triple bond: N1#C2

SMILES: N#C[C@H]1CC[C@H](O)C1

16
C5H4BrF3O3
O 0.694 1.715 -2.824
C 0.622 1.453 -1.667
C 1.337 2.230 -0.592
Br 0.140 2.734 0.843
O -0.229 0.431 -1.265
C 0.115 -0.386 -0.223
O 1.229 -0.519 0.183
C -1.122 -1.086 0.265
C -0.852 -2.108 1.340
F -0.309 -1.563 2.426
F -0.045 -3.078 0.914
F -2.005 -2.678 1.710
H 2.128 1.636 -0.149
H 1.719 3.138 -1.039
H -1.610 -1.578 -0.574
H -1.811 -0.338 0.656

Bonds of each atom but hydrogen, with their lengths:
O1: C2 1.188
C2: O1 1.188, C3 1.507, O5 1.389
C3: C2 1.507, Br4 1.935, H13 1.084, H14 1.082
Br4: C3 1.935
O5: C2 1.389, C6 1.368
C6: O5 1.368, O7 1.193, C8 1.503
O7: C6 1.193
C8: C6 1.503, C9 1.508, H15 1.088, H16 1.090
C9: C8 1.508, F10 1.331, F11 1.332, F12 1.338
F10: C9 1.331
F11: C9 1.332
F12: C9 1.338

Double bonds: O1=C2, C6=O7

SMILES: O=C(CBr)OC(=O)CC(F)(F)F

20
C6H8O5S
C -1.581 -2.016 -1.525
S -2.087 -0.435 -0.934
O -3.509 -0.438 -0.782
O -1.441 0.574 -1.718
C -1.390 -0.350 0.715
C 0.115 -0.262 0.670
O 0.772 -1.307 0.577
C 0.738 1.037 0.718
C 2.090 1.136 0.680
O 2.925 0.111 0.593
C 2.793 2.455 0.732
O 2.210 3.502 0.857
H -0.499 -2.088 -1.486
H -2.052 -2.786 -0.921
H -1.937 -2.065 -2.552
H -1.706 -1.238 1.256
H -1.848 0.539 1.143
H 0.154 1.941 0.770
H 2.362 -0.700 0.558
H 3.889 2.390 0.650

Bonds of each atom but hydrogen, with their lengths:
C1: S2 1.762, H13 1.085, H14 1.086, H15 1.088
S2: C1 1.762, O3 1.430, O4 1.432, C5 1.792
O3: S2 1.430
O4: S2 1.432
C5: S2 1.792, C6 1.508, H16 1.087, H17 1.088
C6: C5 1.508, O7 1.238, C8 1.441
O7: C6 1.238
C8: C6 1.441, C9 1.356, H18 1.077
C9: C8 1.356, O10 1.325, C11 1.496
O10: C9 1.325, H19 0.988
C11: C9 1.496, O12 1.205, H20 1.101
O12: C11 1.205

Double bonds: S2=O3, S2=O4, C6=O7, C8=C9, C11=O12

SMILES: CS(=O)(=O)CC(=O)/C=C(\O)C=O

26
C11H13NO
C 2.343 3.237 0.905
C 0.871 3.126 0.665
C 0.208 2.021 0.310
C 0.851 0.671 0.084
C 1.621 0.717 -1.224
O 2.819 0.613 -1.313
C -0.139 -0.465 0.018
C 0.099 -1.648 0.717
C -0.773 -2.724 0.634
C -1.913 -2.652 -0.170
N -2.824 -3.708 -0.210
C -2.154 -1.474 -0.880
C -1.278 -0.401 -0.784
H 2.783 3.969 0.226
H 2.535 3.590 1.919
H 2.863 2.295 0.758
H 0.292 4.032 0.801
H -0.864 2.081 0.164
H 1.583 0.464 0.866
H 0.994 0.863 -2.124
H 0.980 -1.729 1.339
H -0.573 -3.627 1.196
H -2.425 -4.607 0.005
H -3.375 -3.746 -1.051
H -3.035 -1.397 -1.504
H -1.494 0.498 -1.347

Bonds of each atom but hydrogen, with their lengths:
C1: C2 1.496, H14 1.091, H15 1.091, H16 1.086
C2: C1 1.496, C3 1.337, H17 1.084
C3: C2 1.337, C4 1.512, H18 1.084
C4: C3 1.512, C5 1.519, C7 1.508, H19 1.091
C5: C4 1.519, O6 1.206, H20 1.107
O6: C5 1.206
C7: C4 1.508, C8 1.395, C13 1.394
C8: C7 1.395, C9 1.387, H21 1.081
C9: C8 1.387, C10 1.397, H22 1.082
C10: C9 1.397, N11 1.395, C12 1.396
N11: C10 1.395, H23 1.007, H24 1.006
C12: C10 1.396, C13 1.388, H25 1.082
C13: C7 1.394, C12 1.388, H26 1.083

Double bonds: C2=C3, C5=O6
Aromatic bonds: C7:C8, C7:C13, C8:C9, C9:C10, C10:C12, C12:C13

SMILES: C/C=C\[C@H](C=O)c1ccc(N)cc1